## Computed reaction enthalpies from bond strengths (gas phase, 298.15 K, bond dissociation enthalpies in kJ/mol, ±2 kJ/mol)

CC(=O)Nc1ccc(N)cn1 + methane, C -> N-methylacetamide, CNC(C)=O + 3-aminopyridine, Nc1cccnc1
Broken: N-C in CC(=O)Nc1ccc(N)cn1 463.4, C-H in methane, C 438.0
Formed: N-C in N-methylacetamide, CNC(C)=O 394.4, C-H in 3-aminopyridine, Nc1cccnc1 453.4
ΔH = 901.4 - 847.8 = 53.6 kJ/mol